Calculated reaction enthalpies from bond strengths (gas phase, 298.15 K, bond dissociation enthalpies in kcal/mol, ±0.5 kcal/mol)

Clc1cc2ccccc2[nH]1 + hydrogen chloride (Cl) -> Clc1cc2c(Cl)cccc2[nH]1 + hydrogen ([H][H]); broken C-H in Clc1cc2ccccc2[nH]1 113.3, Cl-H in hydrogen chloride (Cl) 103.0; formed C-Cl in Clc1cc2c(Cl)cccc2[nH]1 98.1, H-H in hydrogen ([H][H]) 104.1; ΔH 216.3 - 202.2 = 14.1 kcal/mol

CN(C)C(=O)CCN + methane (C) -> methylamine (CN) + CCC(=O)N(C)C; broken N-C in CN(C)C(=O)CCN 87.6, C-H in methane (C) 104.7; formed N-C in methylamine (CN) 84.2, C-H in CCC(=O)N(C)C 101.7; ΔH 192.3 - 185.9 = 6.4 kcal/mol

COC1CCCC(C(F)(F)F)C1 + hydrogen bromide (Br) -> FC(F)(F)C1CCCC(Br)C1 + methanol (CO); broken C-O in COC1CCCC(C(F)(F)F)C1 86.9, Br-H in hydrogen bromide (Br) 87.2; formed C-Br in FC(F)(F)C1CCCC(Br)C1 71.6, O-H in methanol (CO) 104.7; ΔH 174.1 - 176.3 = -2.2 kcal/mol